Relaxed molecules: computed positions (Å); atoms in no particular order

atom x y z
H1 -1.030 3.922 2.444
H2 -1.462 -3.989 -1.462
H3 0.039 -4.272 -0.562
N4 -1.020 -1.729 -0.671
C5 1.225 -1.986 -1.523
C6 -1.535 1.304 1.239
C7 -0.392 -3.813 -1.460
C8 -0.687 -0.575 -0.188
C9 -0.288 3.439 1.832
H10 2.520 2.886 0.214
C11 -0.425 2.221 1.228
O12 0.715 1.928 0.533
H13 0.267 -0.103 -0.380
H14 1.463 4.854 1.787
H15 1.666 -1.996 -0.517
H16 1.766 -2.681 -2.158
C17 1.009 3.926 1.490
H18 -2.370 1.660 1.827
C19 -1.662 0.103 0.634
H20 0.054 -4.272 -2.339
C21 1.569 2.973 0.706
H22 -2.592 -0.435 0.767
N23 -0.167 -2.382 -1.500
H24 1.335 -0.986 -1.939

Bonds of each atom but hydrogen, with their lengths:
N4: C8 1.295, N23 1.357
C5: H15 1.098, H16 1.086, N23 1.447, H24 1.089
C6: C11 1.440, H18 1.082, C19 1.351
C7: H2 1.084, H3 1.097, H20 1.087, N23 1.449
C8: N4 1.295, H13 1.082, C19 1.444
C9: H1 1.076, C11 1.366, C17 1.427
C11: C6 1.440, C9 1.366, O12 1.367
O12: C11 1.367, C21 1.361
C17: C9 1.427, H14 1.075, C21 1.355
C19: C6 1.351, C8 1.444, H22 1.083
C21: H10 1.074, O12 1.361, C17 1.355
N23: N4 1.357, C5 1.447, C7 1.449

Double bonds: N4=C8, C6=C19
Aromatic bonds: C9:C11, C9:C17, C11:O12, O12:C21, C17:C21

N4=C8 E: N23 and C19 on opposite sides
C19=C6 Z: C8 and C11 on the same side

SMILES: CN(C)/N=C/C=C\c1ccco1

Atoms in the order of the SMILES: C5, N23, C7, N4, C8, C19, C6, C11, C9, C17, C21, O12

atom x y z
O1 -0.840 -1.117 2.036
C2 0.337 0.778 -0.890
H3 0.479 3.860 0.796
N4 -1.279 -2.216 1.972
O5 -1.902 -2.899 2.719
S6 -0.621 2.169 -0.567
O7 -2.256 -1.144 -0.623
C8 1.736 2.093 0.416
H9 0.622 -0.973 -2.058
C10 -1.085 -1.234 -0.801
C11 1.565 0.877 -0.298
O12 -0.273 -2.159 -0.156
H13 -0.819 -0.043 -2.510
C14 0.628 2.890 0.353
H15 2.633 2.363 0.948
C16 -0.206 -0.378 -1.677
H17 2.314 0.102 -0.368
O18 -1.031 -2.971 0.705

Bonds of each atom but hydrogen, with their lengths:
O1: N4 1.185
C2: S6 1.720, C11 1.367, C16 1.500
N4: O1 1.185, O5 1.189, O18 1.496
O5: N4 1.189
S6: C2 1.720, C14 1.711
O7: C10 1.188
C8: C11 1.420, C14 1.366, H15 1.077
C10: O7 1.188, O12 1.390, C16 1.508
C11: C2 1.367, C8 1.420, H17 1.080
O12: C10 1.390, O18 1.405
C14: H3 1.077, S6 1.711, C8 1.366
C16: C2 1.500, H9 1.088, C10 1.508, H13 1.087
O18: N4 1.496, O12 1.405

Double bonds: N4=O5, O7=C10
Aromatic bonds: C2:S6, C2:C11, S6:C14, C8:C11, C8:C14

SMILES: O=C(Cc1cccs1)OO[N+](=O)[O-]

Atoms in the order of the SMILES: O7, C10, C16, C2, C11, C8, C14, S6, O12, O18, N4, O5, O1

atom x y z
C1 -0.943 -0.477 0.351
H2 -0.300 2.083 1.153
H3 1.536 -1.130 -1.783
C4 0.806 0.724 -0.973
C5 0.421 0.207 0.412
H6 0.945 0.122 3.154
C7 0.781 -0.376 -2.026
H8 1.422 1.844 1.359
H9 -0.770 0.496 3.020
C10 -0.978 -1.583 -0.698
H11 -0.527 -1.919 -2.781
H12 -1.202 -0.902 1.321
H13 -0.276 -2.374 -0.416
H14 1.801 1.173 -0.938
Cl15 -1.820 0.012 -2.741
C16 -0.558 -1.095 -2.074
C17 0.231 0.896 2.871
H18 0.110 1.516 -1.262
H19 1.165 -0.544 0.713
H20 -1.704 0.271 0.114
H21 1.023 0.021 -3.012
C22 0.455 1.341 1.433
H23 0.354 1.730 3.561
H24 -1.969 -2.034 -0.755

Bonds of each atom but hydrogen, with their lengths:
C1: C5 1.527, C10 1.525, H12 1.090, H20 1.093
C4: C5 1.528, C7 1.523, H14 1.092, H18 1.093
C5: C1 1.527, C4 1.528, H19 1.099, C22 1.526
C7: H3 1.094, C4 1.523, C16 1.521, H21 1.090
C10: C1 1.525, H13 1.095, C16 1.519, H24 1.090
Cl15: C16 1.806
C16: C7 1.521, C10 1.519, H11 1.086, Cl15 1.806
C17: H6 1.090, H9 1.088, C22 1.522, H23 1.089
C22: H2 1.095, C5 1.526, H8 1.093, C17 1.522

C16 [C@@H]: H11, Cl15, C7 clockwise seen from C10

SMILES: CC[C@H]1CC[C@@H](Cl)CC1

Atoms in the order of the SMILES: C17, C22, C5, C1, C10, C16, Cl15, C7, C4